## Computed reaction enthalpies from bond strengths (gas phase, 298.15 K, bond dissociation enthalpies in kJ/mol, machine-learned potential, ±1.8 kJ/mol)

CO[SiH2]C(=O)O + [H][H] (hydrogen) -> CO (methanol) + O=C(O)[SiH3]: ΔH 93.1 kJ/mol
  broken: O-Si in CO[SiH2]C(=O)O 474.9, H-H in [H][H] (hydrogen) 435.4
  formed: O-H in CO (methanol) 438.1, Si-H in O=C(O)[SiH3] 379.1